# Calculated proton affinities (isolated molecules, 298.15 K, from a machine-learned potential, ±3 kJ/mol)

## NNc1sc2c([N+](=O)[O-])cc(S(N)(=O)=O)nc2c1Cl

| ion formed | atom | proton affinity (kJ/mol) |
| --- | --- | --- |
| NNc1sc2c([N+](=O)[O-])cc(S(N)(=O)=O)[nH+]c2c1Cl | N | 929 |
| NNc1sc2c([N+](=O)[O-])cc(S(N)(=O)=[OH+])nc2c1Cl | O | 846 |
| NS(=O)(=O)c1cc([N+](=O)[O-])c2sc(N[NH3+])c(Cl)c2n1 | N | 820 |
| N[NH2+]c1sc2c([N+](=O)[O-])cc(S(N)(=O)=O)nc2c1Cl | N | 811 |

## NS(=O)(=O)C(C=NO)Oc1ccccc1

| ion formed | atom | proton affinity (kJ/mol) |
| --- | --- | --- |
| NS(=O)(=O)C(C=[NH+]O)Oc1ccccc1 | N | 861 |
| NS(=O)(=[OH+])C(C=NO)Oc1ccccc1 | O | 819 |
| NS(=O)(=O)C(C=NO)[OH+]c1ccccc1 | O | 804 |

## NS(=O)(=O)C(F)(F)c1sc(Cl)cc1C#Cc1cccc(C=O)c1

| ion formed | atom | proton affinity (kJ/mol) |
| --- | --- | --- |
| NS(=O)(=O)C(F)(F)c1sc(Cl)cc1C#Cc1cccc(C=[OH+])c1 | O | 872 |
| NS(=O)(=[OH+])C(F)(F)c1sc(Cl)cc1C#Cc1cccc(C=O)c1 | O | 808 |

## NS(=O)(=O)C(O)(CO)c1cccc(CSc2cccnn2)c1

| ion formed | atom | proton affinity (kJ/mol) |
| --- | --- | --- |
| NS(=O)(=O)C(O)(CO)c1cccc(CSc2ccc[nH+]n2)c1 | N | 996 |
| NS(=O)(=O)C(O)(CO)c1cccc(CSc2cccn[nH+]2)c1 | N | 961 |
| NS(=O)(=O)C([OH2+])(CO)c1cccc(CSc2cccnn2)c1 | O | 843 |
| NS(=O)(=O)C(O)(CO)c1cccc(C[SH+]c2cccnn2)c1 | S | 827 |

## NS(=O)(=O)C(O)(O)c1nc(S)nc(CCS)n1

| ion formed | atom | proton affinity (kJ/mol) |
| --- | --- | --- |
| NS(=O)(=O)C(O)(O)c1nc(S)nc(CCS)[nH+]1 | N | 916 |
| NS(=O)(=O)C(O)(O)c1nc(S)[nH+]c(CCS)n1 | N | 885 |
| NS(=O)(=O)C(O)(O)c1nc(CCS)nc(S)[nH+]1 | N | 885 |
| NS(=O)(=O)C(O)(O)c1nc(S)nc(CC[SH2+])n1 | S | 858 |
| NS(=O)(=[OH+])C(O)(O)c1nc(S)nc(CCS)n1 | O | 840 |
| NS(=O)(=O)C(O)(O)c1nc([SH2+])nc(CCS)n1 | S | 732 |

## NS(=O)(=O)C(O)C1CC2COCC2C1

| ion formed | atom | proton affinity (kJ/mol) |
| --- | --- | --- |
| NS(=O)(=O)C(O)C1CC2C[OH+]CC2C1 | O | 891 |

## NS(=O)(=O)C(O)Oc1nonc1C=NO

| ion formed | atom | proton affinity (kJ/mol) |
| --- | --- | --- |
| NS(=O)(=O)C(O)Oc1nonc1C=[NH+]O | N | 857 |
| NS(=O)(=O)C(O)Oc1[nH+]onc1C=NO | N | 826 |
| NS(=O)(=O)C(O)Oc1no[nH+]c1C=NO | N | 823 |

## NS(=O)(=O)C1(CNC2CCCC2)CCCCC1

| ion formed | atom | proton affinity (kJ/mol) |
| --- | --- | --- |
| NS(=O)(=O)C1(C[NH2+]C2CCCC2)CCCCC1 | N | 989 |

## NS(=O)(=O)C1(F)Cc2cccc(C(F)(F)F)c21

| ion formed | atom | proton affinity (kJ/mol) |
| --- | --- | --- |
| NS(=O)(=[OH+])C1(F)Cc2cccc(C(F)(F)F)c21 | O | 809 |

## NS(=O)(=O)C1(OC(=O)C2CCN2)CCCCC1

| ion formed | atom | proton affinity (kJ/mol) |
| --- | --- | --- |
| NS(=O)(=O)C1(OC(=O)C2CC[NH2+]2)CCCCC1 | N | 958 |
| NS(=O)(=[OH+])C1(OC(=O)C2CCN2)CCCCC1 | O | 842 |

## NS(=O)(=O)C12CCCC1NCC2

| ion formed | atom | proton affinity (kJ/mol) |
| --- | --- | --- |
| NS(=O)(=O)C12CCCC1[NH2+]CC2 | N | 946 |